# Conformers (calculated, isolated molecules, atoms numbered as in the SMILES, hydrogens last, from a machine-learned potential, ±0.4 kJ/mol)

## CC(=O)N/C=C/C[SiH3]

| conformer | shape | relative energy (kJ/mol) |
| --- | --- | --- |
| 1 | C1-C2-N4-C5 -178°; C2-N4-C5-C6 177°; C5-C6-C7-Si8 -112° | 0.0 |
| 2 | C1-C2-N4-C5 178°; C2-N4-C5-C6 -180°; C5-C6-C7-Si8 0° | 5.1 |
| 3 | C1-C2-N4-C5 0°; C2-N4-C5-C6 177°; C5-C6-C7-Si8 -111° | 6.2 |
| 4 | C1-C2-N4-C5 177°; C2-N4-C5-C6 2°; C5-C6-C7-Si8 1° | 13.4 |
| 5 | C1-C2-N4-C5 -3°; C2-N4-C5-C6 -41°; C5-C6-C7-Si8 -108° | 17.6 |

## COCC[C@H](Br)C#N

| conformer | shape | relative energy (kJ/mol) |
| --- | --- | --- |
| 1 | C1-O2-C3-C4 -178°; O2-C3-C4-C5 58°; C3-C4-C5-Br6 -178° | 0.0 |
| 2 | C1-O2-C3-C4 177°; O2-C3-C4-C5 -56°; C3-C4-C5-Br6 -65° | 0.1 |
| 3 | C1-O2-C3-C4 -81°; O2-C3-C4-C5 -57°; C3-C4-C5-Br6 -67° | 7.5 |
| 4 | C1-O2-C3-C4 80°; O2-C3-C4-C5 60°; C3-C4-C5-Br6 -173° | 8.0 |
| 5 | C1-O2-C3-C4 -179°; O2-C3-C4-C5 179°; C3-C4-C5-Br6 66° | 8.6 |